## Calculated binding of pairs of molecules (isolated molecules, best geometry found, against the relaxed molecules far apart, from a machine-learned potential, ±0.004 eV)

pair: interaction energy (eV); closest contact
NC=O (formamide) with CC#N (acetonitrile): -0.257; O···H 2.39 Å

12
NC=O and CC#N, interaction energy -0.257 eV
N -1.6201 2.1343 -0.9841
C -0.8264 1.1712 -0.4669
O 0.0563 0.6119 -1.0878
H -1.4878 2.4235 -1.9360
H -2.3323 2.5654 -0.4278
H -1.0515 0.9308 0.5798
C 1.5355 -1.8246 0.3899
C 0.5901 -1.2899 1.3621
N -0.1627 -0.8580 2.1255
H 2.5368 -1.8262 0.8121
H 1.2575 -2.8422 0.1288
H 1.5046 -1.1963 -0.4958